# Calculated reaction enthalpies from bond strengths (gas phase, 298.15 K, bond dissociation enthalpies in kJ/mol, machine-learned potential, ±2 kJ/mol)

O=NCCC(F)(F)F + hydrogen fluoride, F → fluorine, FF + O=NCCC(F)F
Broken: F-C in O=NCCC(F)(F)F 533.5, F-H in hydrogen fluoride, F 570.3
Formed: F-F in fluorine, FF 160.4, C-H in O=NCCC(F)F 424.7
ΔH = 1103.8 - 585.1 = 518.7 kJ/mol